Isomers (computed, isolated molecules, 298.15 K, ±0.2 kcal/mol):

**C12H14O3**

isomer	enthalpy above the lowest of these (kcal/mol)
O=C(/C=C/Cc1ccccc1)OCCO	0.0
O=C(/C=C\Cc1ccccc1)OCCO	1.3

**C9H8O4**

isomer	enthalpy above the lowest of these (kcal/mol)
O=C(O)[C@@H]1O[C@H]1Oc1ccccc1	0.0
O=C(O)[C@@H]1O[C@@H]1Oc1ccccc1	0.2

**C12H22N2**

isomer	enthalpy above the lowest of these (kcal/mol)
C1CC[C@@H]2NCN[C@@H]3CCC[C@]23CC1	0.0
C1CC[C@@H]2NCN[C@H]3CCC[C@@]23CC1	1.7
C1CC[C@@H]2NCN[C@@H]3CCC[C@@]23CC1	4.3
C1CC[C@@H]2NCN[C@H]3CCC[C@]23CC1	11.0

**C13H19F3O5S2**

isomer	enthalpy above the lowest of these (kcal/mol)
CS(=O)(=O)[C@@]1(OC(F)(F)F)CS[C@@H](O)[C@H]2CCCC[C@@H]2[C@H]1C=O	0.0
CS(=O)(=O)[C@@]1(OC(F)(F)F)CS[C@@H](O)[C@@H]2CCCC[C@H]2[C@@H]1C=O	0.5
CS(=O)(=O)[C@@]1(OC(F)(F)F)CS[C@@H](O)[C@H]2CCCC[C@@H]2[C@@H]1C=O	2.1
CS(=O)(=O)[C@@]1(OC(F)(F)F)CS[C@@H](O)[C@@H]2CCCC[C@H]2[C@H]1C=O	3.0

**C16H27F**

isomer	enthalpy above the lowest of these (kcal/mol)
F[C@@H]1CCC[C@@H]2C[C@@H]3CCCC[C@@H]3CC[C@@H]2C1	0.0
F[C@@H]1CCC[C@H]2C[C@@H]3CCCC[C@@H]3CC[C@@H]2C1	0.1
F[C@@H]1CCC[C@@H]2C[C@@H]3CCCC[C@@H]3CC[C@H]2C1	0.4
F[C@@H]1CCC[C@@H]2C[C@H]3CCCC[C@H]3CC[C@H]2C1	2.2

**C9H10F2O**

isomer	enthalpy above the lowest of these (kcal/mol)
C#CC/C=C\O[C@@H](C=C)C(F)F	0.0
C#CC/C=C/O[C@@H](C=C)C(F)F	0.1